Conformers, calculated (isolated molecules, atoms numbered as in the SMILES, hydrogens last, machine-learned potential, ±0.4 kJ/mol):

**C#Cc1cc(O)no1**

{"conformer": "1", "shape": "C4-C5-O6-H11 -180°", "relative_energy_kj_per_mol": 0.00}
{"conformer": "2", "shape": "C4-C5-O6-H11 1°", "relative_energy_kj_per_mol": 15.71}

**CC(=O)C1CCN(c2ccccc2)CC1**

{"conformer": "1", "shape": "C1-C2-C4-C5 55°; C6-N7-C8-C9 -9°", "relative_energy_kj_per_mol": 0.00}
{"conformer": "2", "shape": "C1-C2-C4-C5 -75°; C6-N7-C8-C9 -58°", "relative_energy_kj_per_mol": 0.48}
{"conformer": "3", "shape": "C1-C2-C4-C5 -85°; C6-N7-C8-C9 -9°", "relative_energy_kj_per_mol": 2.87}
{"conformer": "4", "shape": "C1-C2-C4-C5 -168°; C6-N7-C8-C9 -19°", "relative_energy_kj_per_mol": 18.23}

**C#C[C@H](C=C)OC(=O)COC(F)(F)F**

{"conformer": "1", "shape": "C2-C3-C4-C5 133°; C2-C3-O6-C7 -152°; C3-O6-C7-O8 4°; O6-C7-C9-O10 -176°; C7-C9-O10-C11 95°", "relative_energy_kj_per_mol": 0.00}
{"conformer": "2", "shape": "C2-C3-C4-C5 1°; C2-C3-O6-C7 -153°; C3-O6-C7-O8 0°; O6-C7-C9-O10 -178°; C7-C9-O10-C11 95°", "relative_energy_kj_per_mol": 0.06}
{"conformer": "3", "shape": "C2-C3-C4-C5 131°; C2-C3-O6-C7 -151°; C3-O6-C7-O8 3°; O6-C7-C9-O10 -176°; C7-C9-O10-C11 -178°", "relative_energy_kj_per_mol": 0.92}
{"conformer": "4", "shape": "C2-C3-C4-C5 0°; C2-C3-O6-C7 -154°; C3-O6-C7-O8 0°; O6-C7-C9-O10 -178°; C7-C9-O10-C11 -178°", "relative_energy_kj_per_mol": 1.00}
{"conformer": "5", "shape": "C2-C3-C4-C5 4°; C2-C3-O6-C7 -81°; C3-O6-C7-O8 -3°; O6-C7-C9-O10 -14°; C7-C9-O10-C11 -90°", "relative_energy_kj_per_mol": 1.67}

**C[C@H](CCl)Cc1ccccc1**

{"conformer": "1", "shape": "C1-C2-C3-Cl4 -63°; C1-C2-C5-C6 -176°; C2-C5-C6-C7 76°", "relative_energy_kj_per_mol": 0.00}
{"conformer": "2", "shape": "C1-C2-C3-Cl4 173°; C1-C2-C5-C6 63°; C2-C5-C6-C7 -88°", "relative_energy_kj_per_mol": 1.83}
{"conformer": "3", "shape": "C1-C2-C3-Cl4 64°; C1-C2-C5-C6 -63°; C2-C5-C6-C7 -72°", "relative_energy_kj_per_mol": 4.71}
{"conformer": "4", "shape": "C1-C2-C3-Cl4 65°; C1-C2-C5-C6 64°; C2-C5-C6-C7 -86°", "relative_energy_kj_per_mol": 6.80}
{"conformer": "5", "shape": "C1-C2-C3-Cl4 167°; C1-C2-C5-C6 -166°; C2-C5-C6-C7 -114°", "relative_energy_kj_per_mol": 15.95}

**C[Si](C)(C)C(=O)CCC(=O)c1ccco1**

{"conformer": "1", "shape": "C1-Si2-C5-O6 -83°; Si2-C5-C7-C8 -153°; C5-C7-C8-C9 67°; C7-C8-C9-O10 6°; C8-C9-C11-C12 -180°", "relative_energy_kj_per_mol": 0.00}
{"conformer": "2", "shape": "C1-Si2-C5-O6 -5°; Si2-C5-C7-C8 156°; C5-C7-C8-C9 -66°; C7-C8-C9-O10 -5°; C8-C9-C11-C12 -179°", "relative_energy_kj_per_mol": 0.11}
{"conformer": "3", "shape": "C1-Si2-C5-O6 -120°; Si2-C5-C7-C8 151°; C5-C7-C8-C9 -65°; C7-C8-C9-O10 -5°; C8-C9-C11-C12 -2°", "relative_energy_kj_per_mol": 4.60}
{"conformer": "4", "shape": "C1-Si2-C5-O6 -64°; Si2-C5-C7-C8 -180°; C5-C7-C8-C9 -180°; C7-C8-C9-O10 0°; C8-C9-C11-C12 -180°", "relative_energy_kj_per_mol": 5.12}
{"conformer": "5", "shape": "C1-Si2-C5-O6 11°; Si2-C5-C7-C8 -178°; C5-C7-C8-C9 179°; C7-C8-C9-O10 0°; C8-C9-C11-C12 -180°", "relative_energy_kj_per_mol": 5.26}

**C=CCC[C@H](C=C)OC(F)(F)F**

{"conformer": "1", "shape": "C1-C2-C3-C4 -119°; C2-C3-C4-C5 71°; C3-C4-C5-C6 -168°; C4-C5-C6-C7 -114°; C4-C5-O8-C9 -137°", "relative_energy_kj_per_mol": 0.00}
{"conformer": "2", "shape": "C1-C2-C3-C4 -119°; C2-C3-C4-C5 -180°; C3-C4-C5-C6 -177°; C4-C5-C6-C7 116°; C4-C5-O8-C9 -136°", "relative_energy_kj_per_mol": 2.22}
{"conformer": "3", "shape": "C1-C2-C3-C4 119°; C2-C3-C4-C5 177°; C3-C4-C5-C6 61°; C4-C5-C6-C7 -125°; C4-C5-O8-C9 -107°", "relative_energy_kj_per_mol": 3.67}
{"conformer": "4", "shape": "C1-C2-C3-C4 -120°; C2-C3-C4-C5 -176°; C3-C4-C5-C6 -66°; C4-C5-C6-C7 116°; C4-C5-O8-C9 -109°", "relative_energy_kj_per_mol": 4.53}
{"conformer": "5", "shape": "C1-C2-C3-C4 -1°; C2-C3-C4-C5 -178°; C3-C4-C5-C6 -66°; C4-C5-C6-C7 118°; C4-C5-O8-C9 -108°", "relative_energy_kj_per_mol": 5.28}